## Bonds broken and formed, computed (isolated molecules, 298.15 K, bond dissociation enthalpies in kJ/mol, from a machine-learned potential, ±3 kJ/mol)

COc1ccc(C2CCC(C(C)=O)C2)cc1 + hydrogen chloride (Cl) → COc1ccc(C2CCC(Cl)C2)cc1 + acetaldehyde (CC=O): ΔH 48.9 kJ/mol
  broken: C-C in COc1ccc(C2CCC(C(C)=O)C2)cc1 338.9, Cl-H in hydrogen chloride (Cl) 431.1
  formed: C-Cl in COc1ccc(C2CCC(Cl)C2)cc1 348.2, C-H in acetaldehyde (CC=O) 372.9

COc1ccc(C2CCC(CC#N)C2)cc1 + chloromethane (CCl) → CC1CCC(CC#N)C1 + COc1ccc(Cl)cc1: ΔH 0.0 kJ/mol
  broken: C-C in COc1ccc(C2CCC(CC#N)C2)cc1 420.8, C-Cl in chloromethane (CCl) 349.7
  formed: C-C in CC1CCC(CC#N)C1 362.4, C-Cl in COc1ccc(Cl)cc1 408.1

COc1ccc(C2CCC(c3cccs3)C2)cc1 + hydrogen fluoride (F) → FC1CCC(c2cccs2)C1 + anisole (COc1ccccc1): ΔH 43.7 kJ/mol
  broken: C-C in COc1ccc(C2CCC(c3cccs3)C2)cc1 418.6, F-H in hydrogen fluoride (F) 570.3
  formed: C-F in FC1CCC(c2cccs2)C1 469.7, C-H in anisole (COc1ccccc1) 475.5